Conformers (computed, isolated molecules, atoms numbered as in the SMILES, hydrogens last, from a machine-learned potential, ±0.004 eV)

**O=C(C[C@H]1[C@@H](CO)[C@H](NO)OC[C@H]1F)c1nccnc1[N+](=O)[O-]**

conformer	shape	energy above the lowest (eV)
1	O1-C2-C3-C4 30°; C2-C3-C4-C5 78°; C4-C5-C6-O7 75°; C5-C6-O7-H30 -161°; C5-C8-N9-O10 -43°; C3 on C4 axial; C6 on C5 equatorial; N9 on C8 equatorial; F14 on C13 equatorial; hydrogen bond O7-H···O22 2.02 Å	0.000
2	O1-C2-C3-C4 30°; C2-C3-C4-C5 56°; C4-C5-C6-O7 -70°; C5-C6-O7-H30 -70°; C5-C8-N9-O10 -177°; C3 on C4 equatorial; C6 on C5 axial; N9 on C8 axial; F14 on C13 axial; hydrogen bond O7-H···O23 2.07 Å; hydrogen bond O10-H···O11 2.14 Å	0.117
3	O1-C2-C3-C4 16°; C2-C3-C4-C5 85°; C4-C5-C6-O7 -173°; C5-C6-O7-H30 -174°; C5-C8-N9-O10 162°; hydrogen bond N9-H···O7 2.19 Å	0.183
4	O1-C2-C3-C4 30°; C2-C3-C4-C5 55°; C4-C5-C6-O7 -170°; C5-C6-O7-H30 72°; C5-C8-N9-O10 -176°; C3 on C4 equatorial; C6 on C5 axial; N9 on C8 axial; F14 on C13 axial; hydrogen bond O7-H···O22 2.29 Å	0.208
5	O1-C2-C3-C4 -9°; C2-C3-C4-C5 164°; C4-C5-C6-O7 -168°; C5-C6-O7-H30 -35°; C5-C8-N9-O10 175°	0.218

**CC#C/C=C/[C@H]1C[C@@H]1P(C)C**

conformer	shape	energy above the lowest (eV)
1	C4-C5-C6-C7 148°; C7-C8-P9-C10 96°	0.000
2	C4-C5-C6-C7 -92°; C7-C8-P9-C10 94°	0.061
3	C4-C5-C6-C7 20°; C7-C8-P9-C10 -36°	0.147
4	C4-C5-C6-C7 -94°; C7-C8-P9-C10 -143°	0.149
5	C4-C5-C6-C7 -92°; C7-C8-P9-C10 -36°	0.150